# Heats of reaction (computed, gas phase, 298.15 K, machine-learned potential, ±0.03 eV)

{"reaction": "CC(=O)OC(=O)CCF + O = CC(=O)O + O=C(O)CCF", "type": "hydrolysis of the C(=O)-O bond", "delta_h_ev": -0.468, "delta_g_ev": -0.541}
{"reaction": "CC(=O)CC(O)CCN + [H][H] = CC(O)CC(O)CCN", "type": "hydrogenation of the C=O bond", "delta_h_ev": -0.650, "delta_g_ev": -0.238}
{"reaction": "CC(C)(C)C1CCN(F)C1 + ClCl = CC(C)(C)C1CN(F)CC1Cl + Cl", "type": "chlorination of a saturated carbon", "delta_h_ev": -1.283, "delta_g_ev": -1.247}
{"reaction": "CC(C)(C)c1nc(N)c[nH]1 + C = CC + CC(C)c1nc(N)c[nH]1", "type": "exchange of groups with methane", "delta_h_ev": 0.224, "delta_g_ev": 0.156}